Effects of one substituent (calculated, isolated molecules, 298.15 K, ±0.5 kcal/mol)

Deprotonation enthalpy:

substituent,molecule,product,deprotonation enthalpy (kcal/mol)
trifluoromethyl,O=C(O)CC#CCC(F)(F)F,O=C(O)[CH-]C#CCC(F)(F)F,344.0
acetoxy,CC(=O)OCC#CCC(=O)O,CC(=O)OCC#C[CH-]C(=O)O,345.5
hydroxymethyl,O=C(O)CC#CCCO,O=C(O)[CH-]C#CCCO,346.8
benzyl,O=C(O)CC#CCCc1ccccc1,O=C(O)[CH-]C#CCCc1ccccc1,349.3
chloro,O=C(O)CC#CCCl,O=C(O)[CH-]C#CCCl,342.3

substituent,molecule,product,deprotonation enthalpy (kcal/mol)
2-hydroxyethyl,O=C(O)CC(=O)CCCO,O=C(O)[CH-]C(=O)CCCO,330.6
acetamido,CC(=O)NCC(=O)CC(=O)O,CC(=O)NCC(=O)[CH-]C(=O)O,328.9
mercapto,O=C(O)CC(=O)CS,O=C(O)[CH-]C(=O)CS,324.5
methylsulfonyl,CS(=O)(=O)CC(=O)CC(=O)O,CS(=O)(=O)CC(=O)[CH-]C(=O)O,327.7
cyano,N#CCC(=O)CC(=O)O,N#CCC(=O)[CH-]C(=O)O,320.4

Proton affinity:

substituent,molecule,product,proton affinity (kcal/mol)
trifluoromethyl,OCC1CCN(C(F)(F)F)C1,OCC1CC[NH+](C(F)(F)F)C1,216.6
ethynyl,C#CN1CCC(CO)C1,C#C[NH+]1CCC(CO)C1,221.3
tert-butyl,CC(C)(C)N1CCC(CO)C1,CC(C)(C)[NH+]1CCC(CO)C1,242.2
methoxy,CON1CCC(CO)C1,CO[NH+]1CCC(CO)C1,229.7
vinyl,C=CN1CCC(CO)C1,C=C[NH+]1CCC(CO)C1,230.8